Conformers of O=C(N[C@@]1(F)CCCO1)c1nc(B(O)O)oc1NCB(O)O, calculated (gas phase, atoms numbered as in the SMILES, hydrogens last, machine-learned potential, ±0.004 eV):

conformer,shape,ΔE (eV)
1,O1-C2-N3-C4 -10°; C2-N3-C4-F5 -73°; O1-C2-C10-N11 179°; N11-C12-B13-O14 -180°; C12-B13-O14-H30 180°; hydrogen bond N18-H···O1 2.15 Å,0.000
2,O1-C2-N3-C4 -11°; C2-N3-C4-F5 -72°; O1-C2-C10-N11 180°; N11-C12-B13-O14 179°; C12-B13-O14-H30 180°; hydrogen bond N18-H···O1 2.14 Å,0.000
3,O1-C2-N3-C4 -11°; C2-N3-C4-F5 -70°; O1-C2-C10-N11 178°; N11-C12-B13-O14 2°; C12-B13-O14-H30 0°; hydrogen bond N18-H···O1 2.18 Å,0.039
4,O1-C2-N3-C4 4°; C2-N3-C4-F5 61°; O1-C2-C10-N11 -180°; N11-C12-B13-O14 180°; C12-B13-O14-H30 -180°; hydrogen bond N18-H···O1 2.25 Å,0.254
5,O1-C2-N3-C4 -10°; C2-N3-C4-F5 -72°; O1-C2-C10-N11 -179°; N11-C12-B13-O14 177°; C12-B13-O14-H30 179°; hydrogen bond N18-H···O1 2.21 Å,0.388